Computed reaction enthalpies from bond strengths (isolated molecules, 298.15 K, bond dissociation enthalpies in kJ/mol, ±2 kJ/mol)

CC(=CC=O)c1ccc(C#N)cc1 + methane (C) -> acetaldehyde (CC=O) + C=C(C)c1ccc(C#N)cc1
Broken: C-C in CC(=CC=O)c1ccc(C#N)cc1 399.6, C-H in methane (C) 438.0
Formed: C-C in acetaldehyde (CC=O) 353.0, C-H in C=C(C)c1ccc(C#N)cc1 466.7
ΔH = 837.6 - 819.7 = 17.9 kJ/mol

CS(=O)(=O)CC#CCC#N + water (O) -> CS(=O)(=O)CO + cyanomethylacetylene (C#CCC#N)
Broken: C-C in CS(=O)(=O)CC#CCC#N 530.8, O-H in water (O) 496.4
Formed: C-O in CS(=O)(=O)CO 406.3, C-H in cyanomethylacetylene (C#CCC#N) 561.6
ΔH = 1027.2 - 967.9 = 59.3 kJ/mol

CC(=O)CNS(=O)(=O)CNC(C)=O + water (O) -> methanol (CO) + CC(=O)NCS(=O)(=O)NCC=O
Broken: C-C in CC(=O)CNS(=O)(=O)CNC(C)=O 377.1, O-H in water (O) 496.4
Formed: C-O in methanol (CO) 384.1, C-H in CC(=O)NCS(=O)(=O)NCC=O 388.4
ΔH = 873.5 - 772.5 = 101.0 kJ/mol

Cc1cnccc1C(F)(F)F + water (O) -> OC(F)(F)F + 3-methylpyridine (Cc1cccnc1)
Broken: C-C in Cc1cnccc1C(F)(F)F 452.3, O-H in water (O) 496.4
Formed: C-O in OC(F)(F)F 479.6, C-H in 3-methylpyridine (Cc1cccnc1) 467.1
ΔH = 948.7 - 946.7 = 2.0 kJ/mol